**Computed acidities (isolated molecules, 298.15 K, ±0.02 eV)**

ON=Cn1nnnc1F:

| ion formed | atom | deprotonation enthalpy (eV) |
| --- | --- | --- |
| [O-]N=Cn1nnnc1F | O | 14.558 |

ON=Cn1nnnc1S:

| ion formed | atom | deprotonation enthalpy (eV) |
| --- | --- | --- |
| ON=Cn1nnnc1[S-] | S | 13.713 |

ONC#CC1CNC1:

| ion formed | atom | deprotonation enthalpy (eV) |
| --- | --- | --- |
| O[N-]C#CC1CNC1 | N | 15.277 |
| [O-]NC#CC1CNC1 | O | 15.783 |
| ONC#CC1C[N-]C1 | N | 16.889 |